Bond lengths and angles, computed (isolated molecules, atoms numbered as in the SMILES, hydrogens last)

**O=[N+]([O-])[C@@H]1CC[C@H](C2CCC2)C1**

| bond | length (Å) |
| --- | --- |
| O1=N2 | 1.222 |
| N2-O3 | 1.222 |
| N2-C4 | 1.501 |
| C4-C5 | 1.539 |
| C5-C6 | 1.527 |
| C6-C7 | 1.528 |
| C7-C8 | 1.508 |
| C8-C9 | 1.547 |
| C9-C10 | 1.544 |
| C10-C11 | 1.545 |
| C7-C12 | 1.534 |
| C12-C4 | 1.539 |
| C11-C8 | 1.546 |

| angle | value (degrees) |
| --- | --- |
| O1-N2-O3 | 125.0 |
| O1-N2-C4 | 117.3 |
| O3-N2-C4 | 117.7 |
| N2-C4-C5 | 109.9 |
| N2-C4-C12 | 110.1 |
| C5-C4-C12 | 106.1 |
| C4-C5-C6 | 104.9 |
| C5-C6-C7 | 103.0 |
| C6-C7-C8 | 114.9 |
| C6-C7-C12 | 102.7 |
| C8-C7-C12 | 113.4 |
| C7-C8-C9 | 119.0 |
| C7-C8-C11 | 119.0 |
| C9-C8-C11 | 88.1 |

**O=[N+]([O-])[C@@H]1CC[C@@H]([C@@H]2CO2)C1**

| bond | length (Å) |
| --- | --- |
| O1=N2 | 1.223 |
| N2-O3 | 1.221 |
| N2-C4 | 1.507 |
| C4-C5 | 1.526 |
| C5-C6 | 1.529 |
| C6-C7 | 1.550 |
| C7-C8 | 1.506 |
| C8-C9 | 1.459 |
| C9-O10 | 1.434 |
| C7-C11 | 1.543 |
| C11-C4 | 1.518 |
| O10-C8 | 1.432 |

| angle | value (degrees) |
| --- | --- |
| O1-N2-O3 | 125.0 |
| O1-N2-C4 | 118.6 |
| O3-N2-C4 | 116.4 |
| N2-C4-C5 | 108.0 |
| N2-C4-C11 | 111.8 |
| C5-C4-C11 | 103.8 |
| C4-C5-C6 | 103.4 |
| C5-C6-C7 | 105.2 |
| C6-C7-C8 | 111.1 |
| C6-C7-C11 | 105.6 |
| C8-C7-C11 | 113.4 |
| C7-C8-C9 | 124.1 |
| C7-C8-O10 | 117.0 |
| C9-C8-O10 | 59.5 |

**O=[N+]([O-])[C@@H]1CC[C@H]([C@@H]2CO2)C1**

| bond | length (Å) |
| --- | --- |
| O1=N2 | 1.223 |
| N2-O3 | 1.220 |
| N2-C4 | 1.507 |
| C4-C5 | 1.530 |
| C5-C6 | 1.526 |
| C6-C7 | 1.537 |
| C7-C8 | 1.498 |
| C8-C9 | 1.461 |
| C9-O10 | 1.432 |
| C7-C11 | 1.550 |
| C11-C4 | 1.526 |
| O10-C8 | 1.429 |

| angle | value (degrees) |
| --- | --- |
| O1-N2-O3 | 125.0 |
| O1-N2-C4 | 118.6 |
| O3-N2-C4 | 116.4 |
| N2-C4-C5 | 107.4 |
| N2-C4-C11 | 111.6 |
| C5-C4-C11 | 105.0 |
| C4-C5-C6 | 103.5 |
| C5-C6-C7 | 104.0 |
| C6-C7-C8 | 112.6 |
| C6-C7-C11 | 105.4 |
| C8-C7-C11 | 112.5 |
| C7-C8-C9 | 121.8 |
| C7-C8-O10 | 115.8 |
| C9-C8-O10 | 59.4 |

**O=[N+]([O-])[C@@H]1CC[C@@H](S)C1**

| bond | length (Å) |
| --- | --- |
| O1=N2 | 1.223 |
| N2-O3 | 1.221 |
| N2-C4 | 1.501 |
| C4-C5 | 1.538 |
| C5-C6 | 1.528 |
| C6-C7 | 1.526 |
| C7-S8 | 1.824 |
| C7-C9 | 1.532 |
| C9-C4 | 1.541 |

| angle | value (degrees) |
| --- | --- |
| O1-N2-O3 | 125.1 |
| O1-N2-C4 | 117.1 |
| O3-N2-C4 | 117.8 |
| N2-C4-C5 | 110.2 |
| N2-C4-C9 | 109.3 |
| C5-C4-C9 | 106.5 |
| C4-C5-C6 | 104.9 |
| C5-C6-C7 | 103.8 |
| C6-C7-S8 | 113.0 |
| C6-C7-C9 | 103.0 |
| S8-C7-C9 | 107.6 |
| C7-C9-C4 | 105.3 |

**O=[N+]([O-])[C@@H]1CC[C@@H]([SiH3])C1**

| bond | length (Å) |
| --- | --- |
| O1=N2 | 1.223 |
| N2-O3 | 1.221 |
| N2-C4 | 1.500 |
| C4-C5 | 1.540 |
| C5-C6 | 1.534 |
| C6-C7 | 1.533 |
| C7-Si8 | 1.871 |
| C7-C9 | 1.534 |
| C9-C4 | 1.539 |

| angle | value (degrees) |
| --- | --- |
| O1-N2-O3 | 125.0 |
| O1-N2-C4 | 117.3 |
| O3-N2-C4 | 117.7 |
| N2-C4-C5 | 109.9 |
| N2-C4-C9 | 109.9 |
| C5-C4-C9 | 106.2 |
| C4-C5-C6 | 105.1 |
| C5-C6-C7 | 103.7 |
| C6-C7-Si8 | 114.7 |
| C6-C7-C9 | 101.8 |
| Si8-C7-C9 | 114.0 |
| C7-C9-C4 | 105.4 |

**O=[N+]([O-])[C@@H]1CC[C@@H](c2ccc(Cl)cc2)C1**

| bond | length (Å) |
| --- | --- |
| O1=N2 | 1.221 |
| N2-O3 | 1.223 |
| N2-C4 | 1.500 |
| C4-C5 | 1.545 |
| C5-C6 | 1.530 |
| C6-C7 | 1.531 |
| C7-C8 | 1.504 |
| C8:C9 | 1.393 |
| C9:C10 | 1.391 |
| C10:C11 | 1.386 |
| C11-Cl12 | 1.731 |
| C11:C13 | 1.389 |
| C13:C14 | 1.388 |
| C7-C15 | 1.534 |
| C15-C4 | 1.533 |
| C14:C8 | 1.397 |

| angle | value (degrees) |
| --- | --- |
| O1-N2-O3 | 125.1 |
| O1-N2-C4 | 117.6 |
| O3-N2-C4 | 117.3 |
| N2-C4-C5 | 109.4 |
| N2-C4-C15 | 110.5 |
| C5-C4-C15 | 106.1 |
| C4-C5-C6 | 104.9 |
| C5-C6-C7 | 103.4 |
| C6-C7-C8 | 115.4 |
| C6-C7-C15 | 101.8 |
| C8-C7-C15 | 114.6 |
| C7-C8-C9 | 120.4 |
| C7-C8-C14 | 121.5 |
| C9-C8-C14 | 118.2 |